Computed bonds broken and formed (gas phase, 298.15 K, bond dissociation enthalpies in kcal/mol, ±0.6 kcal/mol)

ClCC=COCc1ccc(Cl)cc1 + C -> CCC=COCc1ccc(Cl)cc1 + Cl: ΔH -3.2 kcal/mol
  broken: C-Cl in ClCC=COCc1ccc(Cl)cc1 69.0, C-H in C 104.7
  formed: C-C in CCC=COCc1ccc(Cl)cc1 73.9, Cl-H in Cl 103.0

SC#Cc1c(Cl)ncn1CCn1cnnn1 + CCl -> C + SC#Cc1c(Cl)ncn1CC(Cl)n1cnnn1: ΔH -1.6 kcal/mol
  broken: H-C in SC#Cc1c(Cl)ncn1CCn1cnnn1 98.6, C-Cl in CCl 83.6
  formed: H-C in C 104.7, C-Cl in SC#Cc1c(Cl)ncn1CC(Cl)n1cnnn1 79.1

Cc1cccc(NCBr)c1 + C -> CCBr + Cc1cccc(N)c1: ΔH 0.2 kcal/mol
  broken: C-N in Cc1cccc(NCBr)c1 76.3, C-H in C 104.7
  formed: C-C in CCBr 90.3, N-H in Cc1cccc(N)c1 90.5